Conformers of CC(C)(C)[C@@H](C=O)/C=C/c1ccc([N+](=O)[O-])cc1, computed (gas phase, atoms numbered as in the SMILES, hydrogens last, machine-learned potential, ±0.4 kJ/mol)

conformer: shape | ΔE (kJ/mol)
1: C1-C2-C5-C6 -71°; C2-C5-C6-O7 93°; C2-C5-C8-C9 102°; C8-C9-C10-C11 162°; C12-C13-N14-O15 179° | 0.0
2: C1-C2-C5-C6 -60°; C2-C5-C6-O7 -103°; C2-C5-C8-C9 120°; C8-C9-C10-C11 13°; C12-C13-N14-O15 -1° | 1.8
3: C1-C2-C5-C6 173°; C2-C5-C6-O7 -110°; C2-C5-C8-C9 115°; C8-C9-C10-C11 -9°; C12-C13-N14-O15 -179° | 2.0
4: C1-C2-C5-C6 59°; C2-C5-C6-O7 9°; C2-C5-C8-C9 -98°; C8-C9-C10-C11 -165°; C12-C13-N14-O15 -179° | 4.8
5: C1-C2-C5-C6 172°; C2-C5-C6-O7 83°; C2-C5-C8-C9 -95°; C8-C9-C10-C11 164°; C12-C13-N14-O15 -1° | 7.9